Geometry and vibrations (computed, isolated molecules, Å, at the energy minimum)

**C1=CC[C@H](C2CC2)CC1, C9H14**

23
C1=CC[C@H](C2CC2)CC1 C9H14
H -1.577 0.926 2.742
H 0.085 2.029 -2.986
H 1.928 -0.475 0.700
C 0.436 -1.497 1.836
C 0.774 -0.062 -2.654
H 0.934 -2.346 2.288
H -2.321 -0.075 1.521
H 0.280 1.496 1.295
H 1.663 0.084 -3.247
C -0.554 0.956 0.837
H 0.340 -1.050 -2.719
H -1.229 0.883 -2.462
C 0.007 -0.041 -0.171
C 0.664 0.648 -1.337
H -0.830 -0.635 -0.559
H 1.497 1.289 -1.071
C -0.617 -0.955 2.452
H -0.965 -1.387 3.383
C -1.353 0.241 1.922
C 0.976 -0.991 0.529
C -0.171 1.101 -2.498
H -1.176 1.694 0.328
H 1.207 -1.832 -0.129

Harmonic vibrations (cm^-1): 83, 107, 163, 191, 285, 368, 406, 437, 463, 512, 661, 731, 783, 822, 830, 869, 904, 924, 928, 968, 982, 990, 996, 1047, 1064, 1073, 1093, 1126, 1137, 1162, 1171, 1202, 1215, 1224, 1258, 1282, 1304, 1327, 1375, 1378, 1385, 1427, 1440, 1473, 1480, 1486, 1499, 1519, 1702, 2991, 3006, 3014, 3021, 3059, 3062, 3076, 3139, 3139, 3145, 3149, 3172, 3224, 3238
Zero-point energy: 548.4 kJ/mol
Entropy at 298.15 K (vibrations below 60 cm^-1 counted as 60): 376.4 J/(mol K)
Rotational constants (GHz): 3.599, 1.051, 0.876

**C1=CC[C@H](C2CCC2)CC1, C10H16**

26
C1=CC[C@H](C2CCC2)CC1 C10H16
H 2.293 1.274 -0.006
H -1.479 -0.460 1.484
H -0.234 1.211 0.071
C -1.465 0.301 -2.321
H 1.086 -1.513 0.314
H -2.845 1.174 0.337
H 3.029 -0.235 -0.582
H 0.878 0.814 2.280
C 1.296 -0.154 1.999
C 2.800 -0.037 1.670
C -0.200 0.137 -0.153
H 0.633 0.608 -2.088
H -3.514 0.687 -2.176
C -2.712 0.208 -0.160
H 3.376 0.732 2.180
H -3.611 -0.371 0.064
C 2.411 0.208 0.196
H 0.986 -0.900 2.728
C -2.609 0.422 -1.643
H 0.133 -1.057 -1.915
C -0.152 -0.026 -1.670
H 3.304 -0.995 1.790
C -1.477 -0.494 0.393
C 1.037 -0.436 0.500
H -1.468 0.451 -3.394
H -1.496 -1.549 0.102

Harmonic vibrations (cm^-1): 81, 89, 133, 160, 200, 302, 352, 400, 407, 474, 514, 633, 664, 737, 788, 797, 850, 891, 910, 929, 936, 942, 962, 976, 990, 1002, 1048, 1066, 1070, 1124, 1131, 1165, 1172, 1199, 1218, 1223, 1257, 1261, 1263, 1272, 1286, 1291, 1308, 1330, 1376, 1376, 1382, 1419, 1427, 1480, 1482, 1485, 1490, 1499, 1517, 1702, 2983, 3000, 3014, 3018, 3026, 3046, 3050, 3054, 3061, 3064, 3073, 3109, 3113, 3128, 3148, 3171
Zero-point energy: 625.0 kJ/mol
Entropy at 298.15 K (vibrations below 60 cm^-1 counted as 60): 397.0 J/(mol K)
Rotational constants (GHz): 3.180, 0.776, 0.658

**C1=CC[C@H](Oc2ccccc2)CC1, C12H14O**

27
C1=CC[C@H](Oc2ccccc2)CC1 C12H14O
H -1.602 -0.667 0.434
C -3.259 0.559 -0.143
C 0.872 -0.391 -0.190
H 0.681 -2.145 2.056
H 2.788 0.230 -0.895
H 0.203 -1.241 -0.357
C -1.414 2.139 -1.477
H 1.830 -1.230 2.998
C 2.640 -2.075 1.213
H -3.078 3.356 -2.031
C -3.693 1.684 -0.827
C 1.044 -0.152 1.300
C 2.212 -0.697 -0.828
C 1.513 -1.438 1.975
H -3.970 -0.063 0.382
C -2.758 2.474 -1.493
H -0.678 2.739 -1.993
H 3.212 -2.847 1.714
O 0.355 0.755 -0.858
C -1.909 0.210 -0.115
H -4.741 1.944 -0.843
C 2.963 -1.729 -0.035
C -0.982 1.002 -0.790
H 1.794 0.632 1.429
H 2.061 -1.044 -1.851
H 0.116 0.205 1.745
H 3.801 -2.213 -0.521

Harmonic vibrations (cm^-1): 40, 77, 82, 172, 225, 234, 287, 335, 388, 420, 441, 510, 519, 541, 594, 624, 667, 704, 752, 764, 825, 834, 844, 896, 900, 936, 963, 978, 986, 991, 996, 1014, 1046, 1060, 1087, 1099, 1110, 1135, 1160, 1170, 1195, 1218, 1250, 1275, 1283, 1329, 1336, 1340, 1360, 1374, 1402, 1414, 1427, 1485, 1489, 1490, 1509, 1532, 1634, 1652, 1702, 3014, 3018, 3034, 3044, 3071, 3082, 3102, 3157, 3178, 3182, 3190, 3203, 3211, 3219
Zero-point energy: 608.9 kJ/mol
Entropy at 298.15 K (vibrations below 60 cm^-1 counted as 60): 429.9 J/(mol K)
Rotational constants (GHz): 2.296, 0.411, 0.370

**C1=CC[C@H](c2ccncc2)CC1, C11H13N**

25
C1=CC[C@H](c2ccncc2)CC1 C11H13N
C 1.734 -0.107 1.103
C -0.335 -0.102 -0.358
C -1.337 -0.662 0.656
C -2.939 1.028 -0.248
H -0.597 -0.503 -1.343
C 3.026 -0.550 1.351
H -3.531 -0.568 0.966
H 3.553 -0.220 2.237
H -1.390 -1.748 0.559
H -0.977 -0.468 1.672
H -3.956 1.385 -0.352
H -0.328 1.833 0.578
C 3.055 -1.800 -0.543
H 0.304 1.842 -1.062
C -0.473 1.420 -0.424
C 1.068 -0.542 -0.042
H 3.603 -2.477 -1.187
H 1.261 0.570 1.801
N 3.696 -1.386 0.551
C 1.762 -1.413 -0.877
H -2.025 2.876 -0.785
H -1.915 1.642 -2.014
H 1.302 -1.790 -1.780
C -2.704 -0.067 0.478
C -1.856 1.808 -0.934

Harmonic vibrations (cm^-1): 33, 91, 99, 183, 245, 286, 297, 385, 393, 459, 510, 560, 600, 666, 677, 736, 761, 810, 828, 876, 884, 913, 934, 960, 980, 989, 994, 1004, 1010, 1066, 1081, 1092, 1106, 1112, 1165, 1207, 1214, 1240, 1253, 1267, 1291, 1320, 1330, 1366, 1372, 1379, 1408, 1426, 1448, 1480, 1486, 1499, 1532, 1608, 1648, 1704, 3015, 3018, 3022, 3034, 3064, 3066, 3087, 3155, 3167, 3169, 3176, 3188, 3191
Zero-point energy: 565.9 kJ/mol
Entropy at 298.15 K (vibrations below 60 cm^-1 counted as 60): 410.8 J/(mol K)
Rotational constants (GHz): 2.642, 0.498, 0.495

**C1=CCCCC1, C6H10**

16
C1=CCCCC1 C6H10
H -0.128 -1.839 0.155
H -2.128 0.435 -0.161
H 2.124 -0.442 0.153
H 2.077 1.061 -0.733
C 0.746 0.984 0.931
C 1.445 0.329 -0.226
H -1.272 -1.595 -1.156
C -1.426 -0.150 0.441
H -0.983 1.306 2.059
C -0.614 -1.076 -0.459
H 0.980 -0.929 -1.918
C -0.542 0.781 1.220
H -0.025 0.506 -1.784
C 0.455 -0.289 -1.207
H 1.329 1.652 1.554
H -2.037 -0.735 1.132

Harmonic vibrations (cm^-1): 168, 277, 396, 450, 497, 650, 729, 824, 841, 898, 922, 935, 992, 1026, 1059, 1089, 1102, 1160, 1164, 1252, 1276, 1301, 1358, 1382, 1384, 1391, 1431, 1481, 1488, 1496, 1506, 1702, 3015, 3015, 3026, 3031, 3062, 3063, 3083, 3086, 3150, 3172
Zero-point energy: 384.8 kJ/mol
Entropy at 298.15 K (vibrations below 60 cm^-1 counted as 60): 303.3 J/(mol K)
Rotational constants (GHz): 4.788, 4.586, 2.586

**C=C(C)[C@H]1C=CCC[C@@H]1C(=O)OC, C11H16O2**

29
C=C(C)[C@H]1C=CCC[C@@H]1C(=O)OC C11H16O2
H 2.135 1.039 -0.597
H 1.664 0.883 -2.281
O -1.409 0.268 2.081
H -0.712 -0.097 -3.014
C -0.641 -2.057 0.362
H 1.873 2.489 -1.566
C -0.624 0.158 -0.816
H -1.726 -1.958 0.421
H 1.052 -0.739 0.217
H -0.316 -2.601 1.250
H -0.859 -3.714 -0.998
C -0.029 -0.657 0.345
H 0.072 0.588 4.178
H -1.628 2.624 -0.442
H 1.591 1.459 3.821
H 0.022 2.097 3.253
C 1.515 1.479 -1.380
H -0.365 -2.470 -3.088
H -0.105 3.591 -0.855
C -0.590 2.630 -0.747
O 0.820 0.470 2.243
H -1.669 0.361 -0.562
C -0.247 -2.816 -0.899
C -0.399 -1.969 -2.128
C -0.581 -0.648 -2.090
C -0.307 0.064 1.636
C 0.069 1.492 -0.976
H 0.788 -3.164 -0.822
C 0.604 1.202 3.456

Harmonic vibrations (cm^-1): 17, 44, 66, 106, 125, 152, 168, 182, 233, 253, 261, 298, 341, 374, 385, 463, 507, 546, 576, 671, 706, 734, 765, 777, 831, 886, 898, 921, 940, 976, 988, 1002, 1031, 1045, 1052, 1066, 1074, 1100, 1115, 1184, 1187, 1195, 1221, 1224, 1268, 1297, 1307, 1321, 1346, 1371, 1379, 1407, 1416, 1423, 1456, 1478, 1484, 1490, 1496, 1501, 1503, 1507, 1695, 1704, 1791, 3018, 3028, 3032, 3045, 3065, 3067, 3073, 3094, 3098, 3127, 3140, 3147, 3149, 3172, 3179, 3230
Zero-point energy: 657.9 kJ/mol
Entropy at 298.15 K (vibrations below 60 cm^-1 counted as 60): 483.1 J/(mol K)
Rotational constants (GHz): 1.035, 0.686, 0.498